## Effects of one substituent, computed (isolated molecules, 298.15 K, from a machine-learned potential, ±2 kJ/mol)

### Bond dissociation enthalpy

substituent	molecule	product	bond dissociation enthalpy (kJ/mol)
formyl	CC(CO)CC=O	CC([CH]C=O)CO + [H]	380
methylthio	CSCC(C)CO	CS[CH]C(C)CO + [H]	388
mercapto	CC(CO)CS	CC([CH]S)CO + [H]	394
methoxy	COCC(C)CO	CO[CH]C(C)CO + [H]	404
acetamido	CC(=O)NCC(C)CO	CC(=O)N[CH]C(C)CO + [H]	405
benzyl	CC(CO)CCc1ccccc1	CC([CH]Cc1ccccc1)CO + [H]	410
allyl	C=CCCC(C)CO	C=CC[CH]C(C)CO + [H]	415
trifluoromethyl	CC(CO)CC(F)(F)F	CC([CH]C(F)(F)F)CO + [H]	425

### Loss of water

substituent	molecule	product	reaction enthalpy (kJ/mol)
dimethylamino	CSC(O)(C#N)CN(C)C	CSC(C#N)=CN(C)C + O	7
vinyl	C=CCC(O)(C#N)SC	C=CC=C(C#N)SC + O	8
propynyl	CC#CCC(O)(C#N)SC	CC#CC=C(C#N)SC + O	17
isopropenyl	C=C(C)CC(O)(C#N)SC	C=C(C)C=C(C#N)SC + O	20
mercapto	CSC(O)(C#N)CS	CSC(C#N)=CS + O	23
4-methoxyphenyl	COc1ccc(CC(O)(C#N)SC)cc1	COc1ccc(C=C(C#N)SC)cc1 + O	23
nitro	CSC(O)(C#N)C[N+](=O)[O-]	CSC(C#N)=C[N+](=O)[O-] + O	36
H	CSC(C)(O)C#N	C=C(C#N)SC + O	43

### Proton affinity

substituent	molecule	product	proton affinity (kJ/mol)
nitro	CN(C[N+](=O)[O-])C(=O)CS(C)(=O)=O	CN(C[N+](=O)[O-])C(=[OH+])CS(C)(=O)=O	852
methylsulfonyl	CN(CS(C)(=O)=O)C(=O)CS(C)(=O)=O	CN(CS(C)(=O)=O)C(=[OH+])CS(C)(=O)=O	870
trifluoromethyl	CN(CC(F)(F)F)C(=O)CS(C)(=O)=O	CN(CC(F)(F)F)C(=[OH+])CS(C)(=O)=O	871
hydroxy	CN(CO)C(=O)CS(C)(=O)=O	CN(CO)C(=[OH+])CS(C)(=O)=O	877
mercapto	CN(CS)C(=O)CS(C)(=O)=O	CN(CS)C(=[OH+])CS(C)(=O)=O	886
methoxycarbonyl	COC(=O)CN(C)C(=O)CS(C)(=O)=O	COC(=O)CN(C)C(=[OH+])CS(C)(=O)=O	894
amino	CN(CN)C(=O)CS(C)(=O)=O	CN(CN)C(=[OH+])CS(C)(=O)=O	908
benzyl	CN(CCc1ccccc1)C(=O)CS(C)(=O)=O	CN(CCc1ccccc1)C(=[OH+])CS(C)(=O)=O	910